**Electron affinities of radicals, calculated (isolated molecules, 298.15 K, ±0.6 kcal/mol)**

radical	anion	electron affinity (kcal/mol)
[NH]C(=O)c1ccc2cc(O)oc2c1	[NH-]C(=O)c1ccc2cc(O)oc2c1	70.2
NC(=O)c1ccc2cc([O])oc2c1	NC(=O)c1ccc2cc([O-])oc2c1	63.4
[C]#CCC1CCC=CC1CCO	[C-]#CCC1CCC=CC1CCO	80.0
C#CCC1CCC=CC1CC[O]	C#CCC1CCC=CC1CC[O-]	48.8
COC1=C[N]c2cc(O)ccc21	COc1c[n-]c2cc(O)ccc12	46.5
COc1c[nH]c2cc([O])ccc12	COc1c[nH]c2cc([O-])ccc12	46.0
CC1([N]O)CCC(C#N)C(NN)C1	CC1([N-]O)CCC(C#N)C(NN)C1	20.3
CC1(N[O])CCC(C#N)C(NN)C1	CC1(N[O-])CCC(C#N)C(NN)C1	27.2
CC1(NO)CC[C](C#N)C(NN)C1	CC1(NO)CC[C-](C#N)C(NN)C1	40.5
CC1(NO)CCC(C#N)C([N]N)C1	CC1(NO)CCC(C#N)C([N-]N)C1	24.7
CC1(NO)CCC(C#N)C(N[NH])C1	CC1(NO)CCC(C#N)C(N[NH-])C1	15.2